# Acidities (calculated, isolated molecules, 298.15 K, from a machine-learned potential, ±0.5 kcal/mol)

## CN(C)CSCS(C)(=O)=O

ion formed: atom; deprotonation enthalpy (kcal/mol)
- CN(C)CS[CH-]S(C)(=O)=O: C; 354.8
- [CH2-]S(=O)(=O)CSCN(C)C: C; 364.2

## CSc1cccc(OCC#N)c1

- CSc1cccc(O[CH-]C#N)c1: C; 360.5